Computed acidities (isolated molecules, 298.15 K, ±2 kJ/mol):

**ONc1ncc(Br)[nH]1**

{"ion_formed": "ONc1ncc(Br)[n-]1", "atom": "N", "deprotonation_enthalpy_kj_per_mol": 1389.6}
{"ion_formed": "O[N-]c1ncc(Br)[nH]1", "atom": "N", "deprotonation_enthalpy_kj_per_mol": 1457.9}
{"ion_formed": "[O-]Nc1ncc(Br)[nH]1", "atom": "O", "deprotonation_enthalpy_kj_per_mol": 1471.7}

**ONc1ncc2[nH]nnc2n1**

{"ion_formed": "ONc1ncc2[n-]nnc2n1", "atom": "N", "deprotonation_enthalpy_kj_per_mol": 1335.8}
{"ion_formed": "O[N-]c1ncc2[nH]nnc2n1", "atom": "N", "deprotonation_enthalpy_kj_per_mol": 1422.2}
{"ion_formed": "[O-]Nc1ncc2[nH]nnc2n1", "atom": "O", "deprotonation_enthalpy_kj_per_mol": 1474.9}

**ONc1ncccc1OCCNc1cccc2ccccc12**

{"ion_formed": "O[N-]c1ncccc1OCCNc1cccc2ccccc12", "atom": "N", "deprotonation_enthalpy_kj_per_mol": 1393.6}
{"ion_formed": "[O-]Nc1ncccc1OCCNc1cccc2ccccc12", "atom": "O", "deprotonation_enthalpy_kj_per_mol": 1442.8}
{"ion_formed": "ONc1ncccc1OCC[N-]c1cccc2ccccc12", "atom": "N", "deprotonation_enthalpy_kj_per_mol": 1464.4}